## Acidities (computed, gas phase, 298.15 K, ±0.02 eV)

### NCCNC(=O)OCS

| ion formed | atom | deprotonation enthalpy (eV) |
| --- | --- | --- |
| NCCNC(=O)OC[S-] | S | 14.974 |
| NCC[N-]C(=O)OCS | N | 15.231 |

### ON1CCN(Cl)CC1

| ion formed | atom | deprotonation enthalpy (eV) |
| --- | --- | --- |
| [O-]N1CCN(Cl)CC1 | O | 15.951 |

### CC(=O)SCC1CC1

| ion formed | atom | deprotonation enthalpy (eV) |
| --- | --- | --- |
| [CH2-]C(=O)SCC1CC1 | C | 15.634 |

### NCC=CCF

| ion formed | atom | deprotonation enthalpy (eV) |
| --- | --- | --- |
| [NH-]CC=CCF | N | 16.853 |

### CC(C)CC1CN1

| ion formed | atom | deprotonation enthalpy (eV) |
| --- | --- | --- |
| CC(C)CC1C[N-]1 | N | 16.779 |